Calculated tautomers (gas phase, 298.15 K, ±0.018 eV)

tautomer A	tautomer B	ΔH (A to B) (eV)	ΔG (A to B) (eV)
NC1CC(=[N+]([O-])O)CO1	NC1CC([N+](=O)[O-])CO1	-0.488	-0.480
NCC1CC(=CO)CO1	NCC1CC(C=O)CO1	-0.394	-0.370
NCC1CC(=[N+]([O-])O)CO1	NCC1CC([N+](=O)[O-])CO1	-0.504	-0.489
N=C(O)C1CC(CN)CO1	NCC1COC(C(N)=O)C1	-0.563	-0.576
NCC1COC(=C(N)O)C1	NCC1COC(C(N)=O)C1	-1.105	-1.101
NCC1COC(=CO)C1	NCC1COC(C=O)C1	-0.152	-0.174
OC(O)=C1CC(Cl)CO1	O=C(O)C1CC(Cl)CO1	-1.062	-1.020
OC(O)=C1CC(S)CO1	O=C(O)C1CC(S)CO1	-1.033	-1.010